# Conformers (calculated, isolated molecules, atoms numbered as in the SMILES, hydrogens last, ±0.1 kcal/mol)

## CONc1ccncn1

conformer: shape | relative energy (kcal/mol)
1: C1-O2-N3-C4 119°; O2-N3-C4-C5 -26° | 0.00
2: C1-O2-N3-C4 -75°; O2-N3-C4-C5 -26° | 1.65
3: C1-O2-N3-C4 100°; O2-N3-C4-C5 155° | 2.77
4: C1-O2-N3-C4 71°; O2-N3-C4-C5 -168° | 4.82

16
CONc1ccncn1 conformer 1, 0.00 kcal/mol
C -1.6364 2.2223 -0.6086
O -0.7125 1.7871 0.3815
N -1.0198 0.4613 0.7274
C 0.0144 -0.4263 0.4741
C 0.9805 -0.1976 -0.5057
C 1.8980 -1.2115 -0.6942
N 1.8845 -2.3562 0.0018
C 0.9181 -2.4496 0.9100
N -0.0184 -1.5461 1.1946
H -2.6535 2.2158 -0.2192
H -1.5807 1.5873 -1.4923
H -1.3392 3.2374 -0.8574
H -1.3211 0.4238 1.6927
H 1.0129 0.7217 -1.0664
H 2.6841 -1.1088 -1.4310
H 0.8891 -3.3607 1.4925

16
CONc1ccncn1 conformer 2, 1.65 kcal/mol
C 0.6969 0.0307 -2.4093
O -0.6413 0.3543 -2.0398
N -0.6619 1.1307 -0.8830
C -0.4069 0.4683 0.3005
C -0.6552 -0.8969 0.4622
C -0.4257 -1.4048 1.7241
N 0.0004 -0.6583 2.7533
C 0.1960 0.6258 2.4722
N 0.0281 1.2359 1.2995
H 1.2606 0.9381 -2.6342
H 0.6162 -0.5814 -3.3027
H 1.1982 -0.5287 -1.6184
H -0.1415 1.9932 -0.9868
H -1.0141 -1.5044 -0.3529
H -0.5917 -2.4539 1.9313
H 0.5418 1.2515 3.2842

16
CONc1ccncn1 conformer 3, 2.77 kcal/mol
C 2.1583 -1.3345 1.1840
O 1.4050 -0.1958 1.5854
N 1.1382 0.5949 0.4595
C -0.1349 0.4406 -0.0721
C -0.7057 1.4837 -0.8126
C -1.9340 1.2302 -1.3795
N -2.5724 0.0564 -1.2460
C -1.9289 -0.8509 -0.5238
N -0.7393 -0.7321 0.0738
H 3.0993 -1.0289 0.7276
H 1.5807 -1.9453 0.4938
H 2.3472 -1.8874 2.0999
H 1.3592 1.5495 0.7016
H -0.2106 2.4365 -0.9317
H -2.4407 1.9893 -1.9607
H -2.4214 -1.8062 -0.3992

16
CONc1ccncn1 conformer 4, 4.82 kcal/mol
C 0.0294 0.6080 -2.5206
O 0.2069 1.6437 -1.5565
N -0.5028 1.3796 -0.3974
C -0.0717 0.3563 0.4196
C -0.9079 -0.0832 1.4588
C -0.3953 -1.0534 2.2864
N 0.8362 -1.5720 2.1347
C 1.5266 -1.0772 1.1179
N 1.1461 -0.1418 0.2405
H 0.4047 -0.3401 -2.1409
H -1.0245 0.5206 -2.7956
H 0.6090 0.9163 -3.3854
H -1.5007 1.4341 -0.5479
H -1.8962 0.3273 1.6075
H -0.9816 -1.4424 3.1084
H 2.5217 -1.4759 0.9704

## N/C=C\C=N\c1ccncc1

1: H12-N1-C2-C3 0°; C2-C3-C4-N5 -2°; C4-N5-C6-C7 140°; hydrogen bond N1-H···N5 1.97 Å | 0.00
2: H12-N1-C2-C3 160°; C2-C3-C4-N5 -179°; C4-N5-C6-C7 47° | 6.36

## N#Cc1c(C(=O)O)n[nH]c1C(=O)O/C=C\n1nccc1C(F)(F)F

1: C3-C4-C5-O6 0°; C4-C5-O7-H25 180°; N9-C10-C11-O12 180°; C10-C11-O13-C14 -180°; C11-O13-C14-C15 178° | 0.00
2: C3-C4-C5-O6 180°; C4-C5-O7-H25 180°; N9-C10-C11-O12 179°; C10-C11-O13-C14 179°; C11-O13-C14-C15 -179° | 0.25
3: C3-C4-C5-O6 0°; C4-C5-O7-H25 0°; N9-C10-C11-O12 -179°; C10-C11-O13-C14 -179°; C11-O13-C14-C15 178°; hydrogen bond O7-H···N8 2.13 Å | 0.41
4: C3-C4-C5-O6 1°; C4-C5-O7-H25 180°; N9-C10-C11-O12 -3°; C10-C11-O13-C14 178°; C11-O13-C14-C15 166° | 1.60

## C=CC/C=N/CCCl

1: C1-C2-C3-C4 117°; C2-C3-C4-N5 114°; C4-N5-C6-C7 113°; N5-C6-C7-Cl8 -68° | 0.00
2: C1-C2-C3-C4 -17°; C2-C3-C4-N5 118°; C4-N5-C6-C7 116°; N5-C6-C7-Cl8 -70° | 0.06
3: C1-C2-C3-C4 115°; C2-C3-C4-N5 116°; C4-N5-C6-C7 -115°; N5-C6-C7-Cl8 69° | 0.13
4: C1-C2-C3-C4 120°; C2-C3-C4-N5 -119°; C4-N5-C6-C7 -111°; N5-C6-C7-Cl8 69° | 0.75

18
C=CC/C=N/CCCl conformer 1, 0.00 kcal/mol
C 2.4748 -1.7833 1.5246
C 1.2634 -1.5916 1.0059
C 0.2402 -0.6518 1.5754
C -0.0770 0.4356 0.5947
N -1.2239 0.5432 0.0643
C -1.3906 1.5905 -0.9215
C -1.6317 0.9868 -2.2888
Cl -0.1706 0.1536 -2.8907
H 3.1786 -2.4660 1.0716
H 2.7888 -1.2652 2.4215
H 0.9745 -2.1193 0.1039
H -0.6863 -1.1782 1.8030
H 0.6290 -0.2102 2.4954
H 0.7421 1.1156 0.3324
H -0.5328 2.2714 -0.9660
H -2.2801 2.1672 -0.6597
H -1.8742 1.7555 -3.0158
H -2.4242 0.2460 -2.2501

18
C=CC/C=N/CCCl conformer 2, 0.06 kcal/mol
C -1.5079 0.5195 -2.0038
C -1.5794 -0.8028 -1.8582
C -0.8366 -1.6000 -0.8211
C 0.2998 -0.8540 -0.2035
N 0.3320 -0.5851 1.0359
C 1.4826 0.1514 1.5170
C 1.0577 1.5000 2.0554
Cl 0.5346 2.5850 0.7345
H -2.0858 1.0222 -2.7655
H -0.8879 1.1330 -1.3636
H -2.2271 -1.3732 -2.5134
H -0.4410 -2.5046 -1.2922
H -1.5158 -1.9214 -0.0305
H 1.1086 -0.5445 -0.8761
H 1.9169 -0.4070 2.3490
H 2.2527 0.2864 0.7486
H 0.2145 1.3972 2.7312
H 1.8822 1.9979 2.5561

18
C=CC/C=N/CCCl conformer 3, 0.13 kcal/mol
C 2.2199 -2.1926 -1.8005
C 1.1715 -2.0284 -0.9959
C 1.1386 -1.0795 0.1667
C 0.1313 0.0067 -0.0594
N -0.8928 0.1329 0.6776
C -1.7897 1.2275 0.3693
C -1.7970 2.2319 1.5015
Cl -0.2396 3.1015 1.5983
H 2.1896 -2.8838 -2.6301
H 3.1390 -1.6436 -1.6421
H 0.2633 -2.5919 -1.1785
H 0.8704 -1.5994 1.0859
H 2.1259 -0.6304 0.2933
H 0.3131 0.6753 -0.9091
H -2.8008 0.8236 0.2857
H -1.5361 1.7317 -0.5702
H -1.9410 1.7347 2.4557
H -2.5656 2.9837 1.3517

18
C=CC/C=N/CCCl conformer 4, 0.75 kcal/mol
C 0.4861 -2.9377 1.1027
C 0.2525 -2.3543 -0.0705
C -0.9411 -1.4882 -0.3509
C -0.5269 -0.1027 -0.7414
N -0.8730 0.9127 -0.0662
C -0.3675 2.1947 -0.5122
C 0.6408 2.7341 0.4804
Cl 2.1362 1.7572 0.4688
H 1.3627 -3.5485 1.2608
H -0.1951 -2.8155 1.9340
H 0.9590 -2.4892 -0.8824
H -1.5882 -1.4274 0.5220
H -1.5136 -1.9200 -1.1776
H 0.1052 -0.0063 -1.6329
H 0.0892 2.1464 -1.5076
H -1.2022 2.8976 -0.5463
H 0.9292 3.7500 0.2283
H 0.2466 2.6970 1.4911

## CC#C/C=C/C=C/c1ccc(C(F)(F)F)cc1

1: C4-C5-C6-C7 179°; C6-C7-C8-C9 178°; C10-C11-C12-F13 77° | 0.00
2: C4-C5-C6-C7 28°; C6-C7-C8-C9 15°; C10-C11-C12-F13 -141° | 3.38

## CC(=O)C[C@@H](F)C=O

1: C1-C2-C4-C5 167°; C2-C4-C5-F6 -66°; C4-C5-C7-O8 58° | 0.00
2: C1-C2-C4-C5 143°; C2-C4-C5-F6 167°; C4-C5-C7-O8 21° | 0.74
3: C1-C2-C4-C5 -161°; C2-C4-C5-F6 77°; C4-C5-C7-O8 44° | 0.84

15
CC(=O)C[C@@H](F)C=O conformer 1, 0.00 kcal/mol
C -0.7850 -2.1239 -0.5278
C -0.0016 -0.9490 -0.0155
O 1.0623 -1.0688 0.5490
C -0.5996 0.4228 -0.2570
C 0.0860 1.4856 0.5687
F -0.1545 1.2627 1.9133
C 1.5827 1.5201 0.3271
O 2.0317 1.7078 -0.7753
H -0.2180 -3.0387 -0.3919
H -1.7305 -2.1917 0.0112
H -1.0245 -1.9832 -1.5820
H -1.6700 0.4145 -0.0502
H -0.4748 0.6643 -1.3154
H -0.3151 2.4708 0.3234
H 2.2111 1.4068 1.2223

15
CC(=O)C[C@@H](F)C=O conformer 2, 0.74 kcal/mol
C 0.5551 1.1906 -1.7810
C -0.1012 0.0142 -1.1221
O -1.1466 -0.4577 -1.5099
C 0.6259 -0.5985 0.0664
C -0.3640 -1.0418 1.1151
F 0.2483 -1.8501 2.0633
C -0.9642 0.1343 1.8551
O -0.9784 1.2506 1.4004
H 0.0138 1.4666 -2.6798
H 1.5931 0.9566 -2.0198
H 0.5600 2.0225 -1.0763
H 1.1676 -1.4741 -0.2954
H 1.3460 0.1013 0.4871
H -1.1693 -1.6147 0.6515
H -1.3861 -0.0997 2.8454

15
CC(=O)C[C@@H](F)C=O conformer 3, 0.84 kcal/mol
C -0.1577 1.0419 -2.2359
C -0.7120 0.4626 -0.9643
O -1.8963 0.2944 -0.7867
C 0.3060 0.1189 0.1078
C -0.2282 -0.8488 1.1306
F -0.2350 -2.1332 0.6064
C 0.6017 -0.8734 2.3954
O 1.0111 0.1268 2.9275
H -0.9609 1.4325 -2.8517
H 0.5675 1.8245 -2.0140
H 0.3708 0.2572 -2.7792
H 0.5804 1.0463 0.6180
H 1.2173 -0.2775 -0.3421
H -1.2593 -0.5930 1.3845
H 0.7947 -1.8791 2.8037